# Calculated tautomeric equilibria (gas phase, 298.15 K, ±0.2 kcal/mol)

tautomer A: tautomer B, ΔH (A to B) (kcal/mol), ΔG (A to B) (kcal/mol), B at equilibrium (%)
- BCC(C)=O: BCC(=C)O, 12.5, 13.7, <1
- BCC(C)=O: BC=C(C)O, -0.4, 0.7, 22
- BCC(N)=O: BCC(=N)O, 11.2, 11.9, <1
- BCC(N)=O: BC=C(N)O, 3.8, 4.6, <1
- BCCC(C)=O: BCCC(=C)O, 11.9, 12.7, <1
- BCCC(C)=O: BCC=C(C)O, 5.5, 7.5, <1